# Electron affinities of radicals (calculated, gas phase, 298.15 K, machine-learned potential, ±0.5 kcal/mol)

radical: anion, electron affinity (kcal/mol)
- COc1ccc([O])s1: COc1ccc([O-])s1, 39.6
- COc1ccc([S])s1: COc1ccc([S-])s1, 47.4
- [CH2]S(=O)(=O)c1ccc(-c2ccccc2)s1: [CH2-]S(=O)(=O)c1ccc(-c2ccccc2)s1, 58.0
- [CH2]S(=O)(=O)c1ccc(C(N)=O)s1: [CH2-]S(=O)(=O)c1ccc(C(N)=O)s1, 63.4
- CS(=O)(=O)c1ccc(C([NH])=O)s1: CS(=O)(=O)c1ccc(C([NH-])=O)s1, 84.3